Vibrations (calculated, gas phase, harmonic):

CN(C)[C@@H]1CC[C@@H](OC(F)(F)F)C1=O, C8H12F3NO2:

Frequencies (harmonic, cm-1): 18, 42, 51, 72, 138, 181, 201, 234, 245, 270, 295, 318, 361, 386, 406, 455, 470, 514, 557, 572, 627, 658, 678, 755, 764, 868, 900, 912, 944, 997, 1008, 1069, 1084, 1097, 1126, 1150, 1157, 1181, 1192, 1203, 1210, 1248, 1280, 1307, 1310, 1316, 1326, 1327, 1334, 1367, 1422, 1446, 1475, 1495, 1501, 1502, 1511, 1515, 1522, 1821, 2900, 2943, 2953, 3054, 3056, 3064, 3093, 3098, 3127, 3135, 3141, 3172
Zero-point energy: 539.1 kJ/mol
Entropy at 298.15 K (vibrations below 60 cm^-1 counted as 60): 485.4 J/(mol K)
Rotational constants (GHz): 1.527, 0.361, 0.324

OCCC/N=C/Oc1ccccc1, C10H13NO2:

Frequencies (harmonic, cm-1): 26, 41, 60, 91, 110, 191, 239, 255, 306, 357, 397, 418, 440, 495, 525, 528, 597, 623, 689, 709, 784, 804, 843, 852, 906, 926, 934, 982, 984, 1000, 1004, 1021, 1043, 1093, 1111, 1115, 1138, 1168, 1172, 1190, 1224, 1249, 1264, 1304, 1321, 1346, 1377, 1384, 1396, 1410, 1459, 1477, 1490, 1503, 1519, 1529, 1642, 1648, 1726, 2987, 2989, 3035, 3061, 3088, 3093, 3112, 3188, 3197, 3206, 3212, 3217, 3716
Zero-point energy: 571.4 kJ/mol
Entropy at 298.15 K (vibrations below 60 cm^-1 counted as 60): 459.6 J/(mol K)
Rotational constants (GHz): 1.329, 0.521, 0.416

OCCC/N=C\Oc1ccccc1, C10H13NO2:

Frequencies (harmonic, cm-1): 13, 41, 50, 76, 127, 154, 172, 273, 294, 364, 415, 421, 459, 499, 532, 552, 600, 622, 702, 711, 771, 818, 842, 879, 894, 919, 929, 949, 980, 984, 1004, 1019, 1044, 1075, 1097, 1121, 1133, 1141, 1173, 1187, 1225, 1251, 1259, 1305, 1322, 1352, 1380, 1395, 1398, 1410, 1471, 1481, 1489, 1492, 1522, 1530, 1643, 1647, 1736, 2979, 3022, 3037, 3070, 3089, 3091, 3160, 3189, 3195, 3204, 3212, 3217, 3719
Zero-point energy: 571.4 kJ/mol
Entropy at 298.15 K (vibrations below 60 cm^-1 counted as 60): 464.1 J/(mol K)
Rotational constants (GHz): 2.910, 0.278, 0.266